Electron affinities of radicals (computed, gas phase, 298.15 K, machine-learned potential, ±0.02 eV):

{"radical": "[CH2]C(=O)CNC(=O)CN(C)C", "anion": "[CH2-]C(=O)CNC(=O)CN(C)C", "electron_affinity_ev": 2.275}
{"radical": "CC(=O)[CH]NC(=O)CN(C)C", "anion": "CC(=O)[CH-]NC(=O)CN(C)C", "electron_affinity_ev": 1.754}
{"radical": "CC(=O)C[N]C(=O)CN(C)C", "anion": "CC(=O)C[N-]C(=O)CN(C)C", "electron_affinity_ev": 3.210}
{"radical": "CC(=O)CNC(=O)[CH]N(C)C", "anion": "CC(=O)CNC(=O)[CH-]N(C)C", "electron_affinity_ev": 1.492}
{"radical": "[CH2]C(=O)OCN=C(C[Si](C)(C)C)OC", "anion": "[CH2-]C(=O)OCN=C(C[Si](C)(C)C)OC", "electron_affinity_ev": 2.128}
{"radical": "CC[N]C(=S)NF", "anion": "CC[N-]C(=S)NF", "electron_affinity_ev": 3.291}
{"radical": "CCNC(=S)[N]F", "anion": "CCNC(=S)[N-]F", "electron_affinity_ev": 2.939}
{"radical": "[CH2]S(=O)(=O)c1cc(C(C)(C)C)[nH]n1", "anion": "[CH2-]S(=O)(=O)c1cc(C(C)(C)C)[nH]n1", "electron_affinity_ev": 2.179}
{"radical": "CC(C)(C)C1=CC(S(C)(=O)=O)=N[N]1", "anion": "CC(C)(C)c1cc(S(C)(=O)=O)n[n-]1", "electron_affinity_ev": 3.764}
{"radical": "[CH2]S(=O)(=O)CCCCC[N+](=O)[O-]", "anion": "[CH2-]S(=O)(=O)CCCCC[N+](=O)[O-]", "electron_affinity_ev": 2.573}
{"radical": "CS(=O)(=O)[CH]CCCC[N+](=O)[O-]", "anion": "CS(=O)(=O)[CH-]CCCC[N+](=O)[O-]", "electron_affinity_ev": 2.347}
{"radical": "COC(=O)[CH]C(=O)C=Cc1ccncc1", "anion": "COC(=O)[CH-]C(=O)C=Cc1ccncc1", "electron_affinity_ev": 3.164}
{"radical": "[O]S(=O)(=O)Oc1ncccc1Cc1ccccc1", "anion": "O=S(=O)([O-])Oc1ncccc1Cc1ccccc1", "electron_affinity_ev": 5.073}